Calculated enthalpies of isomers (isolated molecules, 298.15 K)

C7H12FNO (±0.5 kcal/mol)

{"isomer": "NC[C@H]1C[C@H](F)CCC1=O", "relative_enthalpy_kcal_per_mol": 0.0}
{"isomer": "C=C(C)CC(=O)N(C)CF", "relative_enthalpy_kcal_per_mol": 11.4}
{"isomer": "CC(=O)CCN(C)/C=C\\F", "relative_enthalpy_kcal_per_mol": 32.5}
{"isomer": "C=C[C@H](N)OC/C=C/CF", "relative_enthalpy_kcal_per_mol": 45.8}
{"isomer": "O=N[C@H](CF)CC1CCC1", "relative_enthalpy_kcal_per_mol": 77.5}

C9H18O2S (±0.2 kcal/mol)

{"isomer": "CC(C)(C)[C@H]1CC[C@@H]1S(C)(=O)=O", "relative_enthalpy_kcal_per_mol": 0.0}
{"isomer": "CC(C)(C)[C@H]1CC[C@H]1S(C)(=O)=O", "relative_enthalpy_kcal_per_mol": 4.5}

C10H13NO (±0.5 kcal/mol)

{"isomer": "C=C(C)c1ncccc1CCO", "relative_enthalpy_kcal_per_mol": 0.0}
{"isomer": "C=CCc1cc(C2CCC2)no1", "relative_enthalpy_kcal_per_mol": 45.6}

C14H21NO2S (±0.8 kcal/mol)

{"isomer": "CNC[C@H](c1ccc(S)c(C(=O)O)c1)C(C)(C)C", "relative_enthalpy_kcal_per_mol": 0.0}
{"isomer": "CSC(=O)[C@H](C(=O)[C@@H]1CCC[C@H](C#N)C1)C(C)C", "relative_enthalpy_kcal_per_mol": 3.9}
{"isomer": "CN(C)[C@H]1CCCC[C@@H]1S(=O)(=O)c1ccccc1", "relative_enthalpy_kcal_per_mol": 25.8}
{"isomer": "CO[C@H]1C[C@@]2(/N=C/[C@]34CCC[C@H]3S4)COCC[C@@H]12", "relative_enthalpy_kcal_per_mol": 65.1}

C9H11N3O (±0.2 kcal/mol)

{"isomer": "O/N=C/c1cncc2c1NCCC2", "relative_enthalpy_kcal_per_mol": 0.0}
{"isomer": "O/N=C\\c1cncc2c1NCCC2", "relative_enthalpy_kcal_per_mol": 5.5}

C4H3F2N (±0.17 kcal/mol)

{"isomer": "N#C/C=C/C(F)F", "relative_enthalpy_kcal_per_mol": 0.0}
{"isomer": "N#C/C=C\\C(F)F", "relative_enthalpy_kcal_per_mol": 0.0}

C5H12OS (±0.17 kcal/mol)

{"isomer": "CC[C@H](C)[S@](C)=O", "relative_enthalpy_kcal_per_mol": 0.0}
{"isomer": "CC[C@H](C)[S@@](C)=O", "relative_enthalpy_kcal_per_mol": 0.1}

C14H10ClF (±0.3 kcal/mol)

{"isomer": "Fc1ccc(-c2cccc(/C=C/Cl)c2)cc1", "relative_enthalpy_kcal_per_mol": 0.0}
{"isomer": "Fc1ccc(-c2cccc(/C=C\\Cl)c2)cc1", "relative_enthalpy_kcal_per_mol": 0.6}